## Geometry and vibrations, computed (gas phase, Å, at the energy minimum)

### OC[C@H](c1ccccc1)C1CC1, C11H14O

26
C11H14O
H 1.9471 2.2016 0.4713
C 0.8320 0.4308 -0.0284
C 1.3835 -0.3645 1.1303
H 3.3210 -0.5554 2.2133
C -0.9094 -0.3587 -1.6774
H -4.2315 -0.9260 -1.3086
H 1.4618 0.2388 -0.9021
H -2.4477 -1.0113 -3.0234
C -3.2167 -0.6572 -1.0518
H -3.6794 -0.2160 0.9981
H 0.3208 2.1586 1.1573
H 0.8509 -0.2520 2.0660
H 1.9920 -2.0562 -0.1566
H -1.3726 0.3923 1.5879
C -2.2153 -0.7055 -2.0130
C 2.8693 -0.5587 1.2333
C 0.9140 1.9273 0.2654
C -2.9051 -0.2593 0.2451
C 1.9778 -1.7159 0.8689
C -0.5823 0.0339 -0.3806
C -1.6005 0.0845 0.5754
H -0.3910 2.4627 -1.0621
O 0.5054 2.7218 -0.8324
H 3.4786 -0.1300 0.4506
H 1.8295 -2.4920 1.6033
H -0.1319 -0.3936 -2.4297

Harmonic vibrations (cm^-1): 26, 59, 87, 126, 155, 193, 254, 296, 342, 375, 410, 440, 449, 559, 601, 627, 713, 759, 780, 796, 832, 861, 885, 930, 940, 970, 989, 1000, 1007, 1021, 1051, 1052, 1071, 1079, 1094, 1108, 1134, 1172, 1179, 1199, 1201, 1202, 1226, 1235, 1281, 1315, 1349, 1370, 1384, 1420, 1432, 1475, 1489, 1513, 1518, 1532, 1631, 1653, 3000, 3035, 3104, 3141, 3146, 3156, 3172, 3174, 3187, 3196, 3207, 3228, 3240, 3812
Zero-point energy: 6.115 eV
Entropy at 298.15 K (vibrations below 60 cm^-1 counted as 60): 439.2 J/(mol K)
Rotational constants (GHz): 1.409, 0.654, 0.546

### C[C@H]1[C@H](NN)S[C@@H]2C[C@@H](CO)[C@@]21O, C8H16N2O2S

29
C8H16N2O2S
N -0.9031 1.0460 -3.4136
O 1.7072 -0.1952 1.0032
C -0.7939 -0.2268 1.4874
H 2.0219 1.9900 -0.1582
H 1.7681 -0.9221 1.6327
N 0.4729 0.9351 -3.0759
H 0.4925 -2.1746 3.7119
H -2.2168 -0.9061 -0.0662
C 0.9531 2.1345 -0.2978
C -0.1110 -1.5633 -0.0928
C -1.4682 -1.3124 0.6099
H 0.9505 0.5531 -3.8785
H -1.3232 0.7256 1.5539
C 0.7829 0.1697 -1.8965
H -1.4018 0.2162 -3.0977
H -1.3534 -0.8357 3.4619
C 0.2707 0.8141 -0.6106
H 1.8675 0.0675 -1.8612
C 0.4034 -0.2278 0.4916
H -1.2788 1.8440 -2.9208
C -0.4399 -0.6596 2.8887
H -1.8799 -2.1651 1.1450
H 0.1374 0.1277 3.3800
S 0.0515 -1.5430 -1.8893
H 0.4055 -2.4216 0.3276
H -0.8002 0.9851 -0.7565
H 0.7992 2.8368 -1.1151
H 0.5492 2.5688 0.6172
O 0.3367 -1.8609 2.8198

Harmonic vibrations (cm^-1): 57, 91, 137, 145, 149, 208, 214, 231, 260, 271, 279, 304, 314, 370, 391, 414, 442, 498, 511, 555, 573, 618, 684, 744, 766, 796, 816, 870, 878, 935, 948, 969, 998, 1013, 1027, 1055, 1067, 1088, 1123, 1134, 1149, 1164, 1173, 1196, 1207, 1222, 1232, 1258, 1274, 1280, 1307, 1318, 1329, 1360, 1373, 1400, 1412, 1433, 1455, 1483, 1496, 1509, 1514, 1518, 1681, 3018, 3031, 3043, 3061, 3064, 3077, 3081, 3117, 3119, 3138, 3140, 3418, 3552, 3563, 3772, 3856
Zero-point energy: 6.803 eV
Entropy at 298.15 K (vibrations below 60 cm^-1 counted as 60): 471.7 J/(mol K)
Rotational constants (GHz): 1.294, 0.511, 0.450

### CP(C)C1(N(C(=O)c2ccccc2)C(C)(C)C)CCCCC1, C19H30NOP

52
C19H30NOP
H -2.0881 -3.4490 -1.9913
H 1.4108 1.6589 -1.8402
H -1.7753 -4.0451 -0.3451
C -0.2930 0.8029 1.0530
H 0.1687 2.6675 -2.5837
C 0.1576 2.9829 2.1537
H -0.1246 -3.0280 0.9433
C 1.5969 -1.7774 1.1941
H -1.7354 2.4903 -0.0024
H -2.4086 -2.7911 1.8319
H 2.3398 1.1111 0.3656
H 3.4109 -2.0027 0.0364
C 2.3525 -2.2585 -0.0401
H 2.2283 -2.1458 -2.1916
H -1.7020 -0.3468 -2.5371
C 0.4579 2.1567 -1.6647
H 0.6248 4.8353 3.1257
C 2.8276 2.9414 1.3794
C 0.0865 -1.9603 1.0542
C -1.9042 1.8956 -0.8999
H 3.0035 4.7969 2.4437
H -0.0610 0.0445 -3.1221
C -0.6385 1.1397 -1.3249
H 0.5929 2.9124 -0.8982
N -0.2076 0.1917 -0.2041
H -3.9995 -2.2369 1.2868
H 1.9258 -0.6169 -1.3799
C 0.6327 1.9397 1.3601
H -2.7216 1.2011 -0.7120
C -2.3943 -3.3798 -0.9498
O -1.0377 0.4225 1.9404
H 1.9340 -2.3273 2.0749
H -0.4081 -1.6339 1.9610
H -1.3730 1.1947 -3.3057
C 1.9735 1.9213 0.9793
H -2.8453 -1.0742 1.9627
C 0.2507 -1.9746 -1.3657
H 0.1118 -3.0487 -1.2335
C 1.0036 4.0185 2.5280
C -2.9443 -1.9695 1.3566
H -0.8763 2.9695 2.4697
H 1.8245 -0.7288 1.3870
H -2.2011 2.5785 -1.6968
H -3.4276 -3.7218 -0.8823
C 1.7496 -1.6925 -1.3214
P -2.3755 -1.6350 -0.3563
C -0.5094 -1.2860 -0.2041
H -0.1607 -1.7405 -2.3389
C -0.9566 0.4353 -2.6444
C 2.3413 3.9969 2.1439
H 3.8687 2.9157 1.0904
H 2.2946 -3.3504 -0.0859

Harmonic vibrations (cm^-1): 23, 42, 52, 82, 83, 105, 108, 144, 162, 169, 191, 211, 226, 235, 245, 255, 262, 274, 281, 295, 298, 310, 323, 352, 354, 387, 403, 411, 416, 425, 442, 454, 479, 488, 498, 540, 589, 624, 629, 670, 690, 711, 720, 723, 761, 797, 810, 831, 834, 843, 857, 867, 872, 894, 898, 930, 933, 941, 946, 950, 954, 967, 970, 996, 1009, 1011, 1018, 1044, 1048, 1054, 1059, 1064, 1082, 1098, 1111, 1132, 1165, 1173, 1180, 1192, 1213, 1218, 1252, 1268, 1286, 1303, 1310, 1316, 1324, 1326, 1339, 1348, 1356, 1371, 1384, 1389, 1397, 1402, 1403, 1432, 1464, 1471, 1478, 1480, 1484, 1487, 1488, 1490, 1492, 1499, 1500, 1506, 1514, 1516, 1526, 1530, 1544, 1628, 1648, 1694, 3014, 3023, 3030, 3034, 3034, 3038, 3043, 3046, 3049, 3062, 3066, 3086, 3098, 3104, 3108, 3110, 3111, 3119, 3128, 3132, 3152, 3158, 3158, 3164, 3174, 3181, 3190, 3197, 3204, 3210
Zero-point energy: 12.459 eV
Entropy at 298.15 K (vibrations below 60 cm^-1 counted as 60): 641.5 J/(mol K)
Rotational constants (GHz): 0.425, 0.206, 0.194